Conformers of CC(=O)O[C@H]1C[C@H](C(N)=O)CCC1=O (calculated, isolated molecules, atoms numbered as in the SMILES, hydrogens last, machine-learned potential, ±0.4 kJ/mol)

| conformer | shape | energy above the lowest (kJ/mol) |
| --- | --- | --- |
| 1 | C1-C2-O4-C5 178°; C2-O4-C5-C6 84°; C6-C7-C8-N9 118°; C7-C8-N9-H22 -177° | 0.0 |
| 2 | C1-C2-O4-C5 176°; C2-O4-C5-C6 83°; C6-C7-C8-N9 111°; C7-C8-N9-H22 -3° | 0.0 |
| 3 | C1-C2-O4-C5 180°; C2-O4-C5-C6 79°; C6-C7-C8-N9 -22°; C7-C8-N9-H22 7°; hydrogen bond N9-H···O3 2.09 Å | 2.2 |
| 4 | C1-C2-O4-C5 174°; C2-O4-C5-C6 166°; C6-C7-C8-N9 135°; C7-C8-N9-H22 -8° | 5.7 |
| 5 | C1-C2-O4-C5 -180°; C2-O4-C5-C6 82°; C6-C7-C8-N9 -62°; C7-C8-N9-H22 3° | 6.5 |